**Reaction thermochemistry (computed, gas phase, 298.15 K, ±0.6 kcal/mol)**

reaction,type,heat of reaction (kcal/mol),Gibbs energy of reaction (kcal/mol)
CCC(=O)OP(=O)(O)O + C ⇌ CC + CC(=O)OP(=O)(O)O,exchange of groups with methane,3.0,2.1
CCC(=O)OP(=O)(O)O + C ⇌ CCC + O=COP(=O)(O)O,exchange of groups with methane,11.9,10.6
CCC(=O)OP(=O)(O)O + O ⇌ CCC(=O)O + O=P(O)(O)O,hydrolysis of the phosphate,-3.6,-5.1
CCC(=O)OP(=O)(O)O + ClCl ⇌ O=C(CCCl)OP(=O)(O)O + Cl,chlorination of a saturated carbon,-26.5,-25.3
CCC(=O)OP(=O)(O)O + ClCl ⇌ CC(Cl)C(=O)OP(=O)(O)O + Cl,chlorination of a saturated carbon,-24.9,-23.8
NCC(=O)OP(=O)(O)O + ClCl ⇌ NC(Cl)C(=O)OP(=O)(O)O + Cl,chlorination of a saturated carbon,-29.2,-28.0
NCC(=O)OP(=O)(O)O + O ⇌ NCC(=O)O + O=P(O)(O)O,hydrolysis of the phosphate,-3.9,-5.4
NCC(=O)OP(=O)(O)O + C ⇌ CCN + O=COP(=O)(O)O,exchange of groups with methane,11.2,9.6
NCC(=O)OP(=O)(O)O + C ⇌ CC(=O)OP(=O)(O)O + CN,exchange of groups with methane,4.2,2.2
O=C(CF)OP(=O)(O)O + O ⇌ O=C(O)CF + O=P(O)(O)O,hydrolysis of the phosphate,-4.5,-5.8
O=C(CF)OP(=O)(O)O + C ⇌ CCF + O=COP(=O)(O)O,exchange of groups with methane,4.2,2.4
O=C(CF)OP(=O)(O)O + ClCl ⇌ O=C(OP(=O)(O)O)C(F)Cl + Cl,chlorination of a saturated carbon,-25.6,-24.6
O=C(CF)OP(=O)(O)O + C ⇌ CC(=O)OP(=O)(O)O + CF,exchange of groups with methane,-0.9,-2.3
O=C(CO)OP(=O)(O)O + ClCl ⇌ O=C(OP(=O)(O)O)C(O)Cl + Cl,chlorination of a saturated carbon,-28.4,-27.3
O=C(CO)OP(=O)(O)O + C ⇌ CC(=O)OP(=O)(O)O + CO,exchange of groups with methane,3.8,1.7
O=C(CO)OP(=O)(O)O ⇌ O=CC(=O)OP(=O)(O)O + [H][H],loss of hydrogen from the alcohol,27.0,18.4
O=C(CO)OP(=O)(O)O + C ⇌ CCO + O=COP(=O)(O)O,exchange of groups with methane,9.6,7.8
O=C(CO)OP(=O)(O)O + O ⇌ O=C(O)CO + O=P(O)(O)O,hydrolysis of the phosphate,-5.0,-6.0